# Computed reaction enthalpies from bond strengths (isolated molecules, 298.15 K, bond dissociation enthalpies in kcal/mol, ±0.5 kcal/mol)

COc1cccc(NCS)c1 + C → COc1cccc(C)c1 + NCS
Broken: C-N in COc1cccc(NCS)c1 101.2, C-H in C 104.7
Formed: C-C in COc1cccc(C)c1 102.9, N-H in NCS 100.7
ΔH = 205.9 - 203.6 = 2.3 kcal/mol